# Computed reaction energies (isolated molecules, 298.15 K, ±0.6 kcal/mol)

reaction: ΔH (kcal/mol)
- C#CC=CC=NC=O + Cl → C#CC(Cl)CC=NC=O: -5.0
- C#CC=CC=NCC#N + C → C#CC=C + CC=NCC#N: 7.1
- C#CC=CC=NCCl + Br → C#CC(Br)CC=NCCl: -8.6
- C#CCC=CC=N + Cl → C#CCC(Cl)CC=N: -12.8
- C#CCC=CC=NC#CC + Cl → C#CCCC(Cl)C=NC#CC: -10.5
- C#CCC=CC=NC(C)(C)C + C → C#CCC=CC + C=NC(C)(C)C: 11.2